**Bond lengths and angles (computed, gas phase, atoms numbered as in the SMILES, hydrogens last)**

Fc1cscn1:

bond: length (Å)
F1-C2: 1.323
C2:C3: 1.360
C3:S4: 1.709
S4:C5: 1.714
C5:N6: 1.305
N6:C2: 1.352
C3-H7: 1.074
C5-H8: 1.078

angle: value (degrees)
F1-C2-C3: 123.9
F1-C2-N6: 118.0
C3-C2-N6: 118.1
C2-C3-S4: 108.0
C3-S4-C5: 89.6
S4-C5-N6: 115.5
C5-N6-C2: 108.7

CN(c1ccccc1[Si](C)(C)C)[C@@H]1CCC[C@H]2CC[C@@](C)(CN)[C@@H]21:

bond: length (Å)
C1-N2: 1.463
N2-C3: 1.431
C3:C4: 1.400
C4:C5: 1.391
C5:C6: 1.384
C6:C7: 1.391
C7:C8: 1.402
C8-Si9: 1.892
Si9-C10: 1.873
Si9-C11: 1.875
Si9-C12: 1.871
N2-C13: 1.478
C13-C14: 1.554
C14-C15: 1.534
C15-C16: 1.525
C16-C17: 1.517
C17-C18: 1.543
C18-C19: 1.549
C19-C20: 1.539
C20-C21: 1.526
C20-C22: 1.528
C22-N23: 1.465
C20-C24: 1.536
C8:C3: 1.418
C24-C13: 1.538
C24-C17: 1.528
C1-H25: 1.088
C1-H26: 1.095
C1-H27: 1.083
C4-H28: 1.078
C5-H29: 1.081
C6-H30: 1.081
C7-H31: 1.081
C10-H32: 1.087
C10-H33: 1.093
C10-H34: 1.091
C11-H35: 1.092
C11-H36: 1.091
C11-H37: 1.090
C12-H38: 1.092
C12-H39: 1.088
C12-H40: 1.092
C13-H41: 1.092
C14-H42: 1.090
C14-H43: 1.095
C15-H44: 1.091
C15-H45: 1.092
C16-H46: 1.096
C16-H47: 1.092
C17-H48: 1.093
C18-H49: 1.091
C18-H50: 1.089
C19-H51: 1.091
C19-H52: 1.089
C21-H53: 1.085
C21-H54: 1.091
C21-H55: 1.092
C22-H56: 1.092
C22-H57: 1.097
N23-H58: 1.010
N23-H59: 1.011
C24-H60: 1.101

angle: value (degrees)
C1-N2-C3: 110.7
C1-N2-C13: 114.3
C3-N2-C13: 115.1
N2-C3-C4: 121.5
N2-C3-C8: 119.3
C4-C3-C8: 119.2
C3-C4-C5: 121.6
C4-C5-C6: 120.0
C5-C6-C7: 118.7
C6-C7-C8: 123.0
C7-C8-Si9: 114.0
C7-C8-C3: 117.4
Si9-C8-C3: 127.5
C8-Si9-C10: 119.0

CSc1nc(OCC#N)no1:

bond: length (Å)
C1-S2: 1.802
S2-C3: 1.725
C3:N4: 1.300
N4:C5: 1.364
C5-O6: 1.329
O6-C7: 1.426
C7-C8: 1.462
C8#N9: 1.155
C5:N10: 1.305
N10:O11: 1.413
O11:C3: 1.337
C1-H12: 1.085
C1-H13: 1.085
C1-H14: 1.087
C7-H15: 1.090
C7-H16: 1.090

angle: value (degrees)
C1-S2-C3: 98.0
S2-C3-N4: 128.6
S2-C3-O11: 116.8
N4-C3-O11: 114.6
C3-N4-C5: 100.7
N4-C5-O6: 119.6
N4-C5-N10: 116.8
O6-C5-N10: 123.6
C5-O6-C7: 113.2
O6-C7-C8: 107.5
C7-C8-N9: 177.8
C5-N10-O11: 102.0
N10-O11-C3: 105.9

C#CCCNC(=O)[C@@H](N)OC(C)=O:

bond: length (Å)
C1#C2: 1.206
C2-C3: 1.461
C3-C4: 1.532
C4-N5: 1.448
N5-C6: 1.348
C6=O7: 1.219
C6-C8: 1.531
C8-N9: 1.402
C8-O10: 1.478
O10-C11: 1.340
C11-C12: 1.498
C11=O13: 1.211
C1-H14: 1.062
C3-H15: 1.091
C3-H16: 1.090
C4-H17: 1.087
C4-H18: 1.088
N5-H19: 1.010
C8-H20: 1.087
N9-H21: 1.007
N9-H22: 1.011
C12-H23: 1.087
C12-H24: 1.084
C12-H25: 1.089

angle: value (degrees)
C1-C2-C3: 177.2
C2-C3-C4: 111.7
C3-C4-N5: 112.2
C4-N5-C6: 119.9
N5-C6-O7: 124.2
N5-C6-C8: 114.5
O7-C6-C8: 121.2
C6-C8-N9: 109.2
C6-C8-O10: 105.7
N9-C8-O10: 111.2
C8-O10-C11: 116.8
O10-C11-C12: 111.3
O10-C11-O13: 123.9
C12-C11-O13: 124.8

CC(C)(C)OB(O)c1cnc(Br)cn1:

bond: length (Å)
C1-C2: 1.520
C2-C3: 1.520
C2-C4: 1.518
C2-O5: 1.447
O5-B6: 1.348
B6-O7: 1.359
B6-C8: 1.578
C8:C9: 1.392
C9:N10: 1.340
N10:C11: 1.315
C11-Br12: 1.887
C11:C13: 1.397
C13:N14: 1.325
N14:C8: 1.351
C1-H15: 1.090
C1-H16: 1.087
C1-H17: 1.090
C3-H18: 1.087
C3-H19: 1.090
C3-H20: 1.090
C4-H21: 1.089
C4-H22: 1.089
C4-H23: 1.089
O7-H24: 0.965
C9-H25: 1.081
C13-H26: 1.081

angle: value (degrees)
C1-C2-C3: 111.6
C1-C2-C4: 110.5
C1-C2-O5: 109.7
C3-C2-C4: 110.6
C3-C2-O5: 109.5
C4-C2-O5: 104.7
C2-O5-B6: 125.8
O5-B6-O7: 124.6
O5-B6-C8: 117.6
O7-B6-C8: 117.8
B6-C8-C9: 124.3
B6-C8-N14: 115.7
C9-C8-N14: 120.0
C8-C9-N10: 122.8